Length of the C-C bond by substituent, calculated (gas phase)

substituent	molecule	length of the C-C bond (Å)
fluoro	FCCC1CCC1	1.509
acetoxy	CC(=O)OCCC1CCC1	1.510
hydroxy	OCCC1CCC1 ((2-hydroxyethyl)cyclobutane)	1.513
amino	NCCC1CCC1	1.518
formyl	O=CCCC1CCC1	1.520
chloromethyl	ClCCCC1CCC1	1.521
H	CCC1CCC1 (ethylcyclobutane)	1.522
cyclopropyl	C1CC(CCC2CC2)C1	1.524
silyl	[SiH3]CCC1CCC1	1.531
cyano	N#CCCC1CCC1	1.531